Enthalpies of homolysis, calculated (isolated molecules, 298.15 K, ±0.5 kcal/mol)

**COc1coc(CN)n1**

| bond | radicals formed | enthalpy of homolysis (kcal/mol) |
| --- | --- | --- |
| C-O | [CH3] + NCc1nc([O])co1 | 58.2 |
| C-N | [CH2]c1nc(OC)co1 + [NH2] | 70.6 |
| C-H | COc1coc([CH]N)n1 + [H] | 78.1 |
| C-H | [CH2]Oc1coc(CN)n1 + [H] | 98.1 |
| N-H | COc1coc(C[NH])n1 + [H] | 100.9 |
| C-C | COc1co[c]n1 + [CH2]N | 105.0 |
| C-O | C[O] + NCc1n[c]co1 | 107.1 |
| C-H | COc1[c]oc(CN)n1 + [H] | 121.9 |

**COc1coc(N)n1**

| bond | radicals formed | enthalpy of homolysis (kcal/mol) |
| --- | --- | --- |
| C-O | [CH3] + Nc1nc([O])co1 | 54.3 |
| N-H | COc1coc([NH])n1 + [H] | 82.8 |
| C-H | [CH2]Oc1coc(N)n1 + [H] | 98.0 |
| C-O | C[O] + Nc1n[c]co1 | 107.3 |
| C-H | COc1[c]oc(N)n1 + [H] | 114.8 |
| C-N | COc1co[c]n1 + [NH2] | 115.3 |

**COc1coc(SC)n1**

| bond | radicals formed | enthalpy of homolysis (kcal/mol) |
| --- | --- | --- |
| C-O | [CH3] + CSc1nc([O])co1 | 56.7 |
| C-S | COc1coc([S])n1 + [CH3] | 63.5 |
| C-S | COc1co[c]n1 + C[S] | 93.9 |
| C-H | [CH2]Sc1nc(OC)co1 + [H] | 96.0 |
| C-H | [CH2]Oc1coc(SC)n1 + [H] | 98.2 |
| C-O | C[O] + CSc1n[c]co1 | 107.1 |
| C-H | COc1[c]oc(SC)n1 + [H] | 118.2 |

**COc1cocn1**

| bond | radicals formed | enthalpy of homolysis (kcal/mol) |
| --- | --- | --- |
| C-O | [CH3] + [O]c1cocn1 | 60.2 |
| C-H | [CH2]Oc1cocn1 + [H] | 98.2 |
| C-O | C[O] + [c]1cocn1 | 107.2 |
| C-H | COc1co[c]n1 + [H] | 118.9 |
| C-H | COc1[c]ocn1 + [H] | 122.5 |

**COc1nc(C#N)co1**

| bond | radicals formed | enthalpy of homolysis (kcal/mol) |
| --- | --- | --- |
| C-O | [CH3] + N#Cc1coc([O])n1 | 61.1 |
| C-H | [CH2]Oc1nc(C#N)co1 + [H] | 100.8 |
| C-O | C[O] + N#Cc1co[c]n1 | 115.0 |
| C-H | COc1nc(C#N)[c]o1 + [H] | 123.1 |
| C-C | COc1n[c]co1 + [C]#N | 137.8 |

**COc1nc(C)co1**

| bond | radicals formed | enthalpy of homolysis (kcal/mol) |
| --- | --- | --- |
| C-O | [CH3] + Cc1coc([O])n1 | 54.9 |
| C-H | [CH2]c1coc(OC)n1 + [H] | 90.0 |
| C-H | [CH2]Oc1nc(C)co1 + [H] | 99.8 |
| C-C | COc1n[c]co1 + [CH3] | 111.8 |
| C-O | C[O] + Cc1co[c]n1 | 112.6 |
| C-H | COc1nc(C)[c]o1 + [H] | 121.9 |

**COc1nc(C=O)co1**

| bond | radicals formed | enthalpy of homolysis (kcal/mol) |
| --- | --- | --- |
| C-O | [CH3] + [O]c1nc(C=O)co1 | 58.8 |
| C-H | COc1nc([C]=O)co1 + [H] | 91.4 |
| C-H | [CH2]Oc1nc(C=O)co1 + [H] | 100.4 |
| C-C | COc1n[c]co1 + [CH]=O | 104.6 |
| C-O | C[O] + O=Cc1co[c]n1 | 113.8 |
| C-H | COc1nc(C=O)[c]o1 + [H] | 122.8 |

**COc1nc(CN)co1**

| bond | radicals formed | enthalpy of homolysis (kcal/mol) |
| --- | --- | --- |
| C-O | [CH3] + NCc1coc([O])n1 | 55.8 |
| C-N | [CH2]c1coc(OC)n1 + [NH2] | 73.7 |
| C-H | COc1nc([CH]N)co1 + [H] | 80.9 |
| N-H | COc1nc(C[NH])co1 + [H] | 100.7 |
| C-H | [CH2]Oc1nc(CN)co1 + [H] | 100.8 |
| C-C | COc1n[c]co1 + [CH2]N | 103.9 |
| C-O | C[O] + NCc1co[c]n1 | 112.7 |
| C-H | COc1nc(CN)[c]o1 + [H] | 122.0 |